Conformers, calculated (isolated molecules, atoms numbered as in the SMILES, hydrogens last, ±0.1 kcal/mol)

**NC[C@H]1CC[C@H](Oc2cccc(NN)c2)[C@@H]2CCNC[C@@H]12**

conformer,shape,relative energy (kcal/mol)
1,H22-N1-C2-C3 62°; N1-C2-C3-C4 55°; C5-C6-O7-C8 80°; C6-O7-C8-C9 2°; C11-C12-N13-N14 -161°; C2 on C3 axial; O7 on C6 axial; C17 on C16 equatorial; C20 on C21 equatorial; C6 on C16 equatorial; C3 on C21 equatorial,0.00
2,H22-N1-C2-C3 -59°; N1-C2-C3-C4 -176°; C5-C6-O7-C8 77°; C6-O7-C8-C9 4°; C11-C12-N13-N14 158°,4.18
3,H22-N1-C2-C3 -60°; N1-C2-C3-C4 56°; C5-C6-O7-C8 79°; C6-O7-C8-C9 179°; C11-C12-N13-N14 23°,5.87
4,H22-N1-C2-C3 -179°; N1-C2-C3-C4 163°; C5-C6-O7-C8 78°; C6-O7-C8-C9 -177°; C11-C12-N13-N14 -23°,6.30
5,H22-N1-C2-C3 -71°; N1-C2-C3-C4 64°; C5-C6-O7-C8 153°; C6-O7-C8-C9 -26°; C11-C12-N13-N14 -161°,7.87

**NC[C@H]1CC[C@@H](S(=O)(=O)NC(F)F)C1**

conformer,shape,relative energy (kcal/mol)
1,H15-N1-C2-C3 172°; N1-C2-C3-C4 65°; C5-C6-S7-O8 -71°; C6-S7-N10-C11 73°; S7-N10-C11-F12 161°,0.00
2,H15-N1-C2-C3 -172°; N1-C2-C3-C4 179°; C5-C6-S7-O8 63°; C6-S7-N10-C11 74°; S7-N10-C11-F12 -84°,0.19
3,H15-N1-C2-C3 71°; N1-C2-C3-C4 -63°; C5-C6-S7-O8 -74°; C6-S7-N10-C11 73°; S7-N10-C11-F12 161°,0.19
4,H15-N1-C2-C3 172°; N1-C2-C3-C4 64°; C5-C6-S7-O8 47°; C6-S7-N10-C11 -74°; S7-N10-C11-F12 84°,0.25
5,H15-N1-C2-C3 -59°; N1-C2-C3-C4 64°; C5-C6-S7-O8 -71°; C6-S7-N10-C11 74°; S7-N10-C11-F12 -83°,0.41

**NC[C@H]1CC[C@H](SCn2ncc(NN)n2)C1**

conformer,shape,relative energy (kcal/mol)
1,H17-N1-C2-C3 -50°; N1-C2-C3-C4 -67°; C5-C6-S7-C8 -179°; C6-S7-C8-N9 -63°; S7-C8-N9-N10 -89°; hydrogen bond N1-H···N15 2.28 Å,0.00
2,H17-N1-C2-C3 172°; N1-C2-C3-C4 -61°; C5-C6-S7-C8 -178°; C6-S7-C8-N9 -63°; S7-C8-N9-N10 -83°,0.96
3,H17-N1-C2-C3 -59°; N1-C2-C3-C4 179°; C5-C6-S7-C8 58°; C6-S7-C8-N9 69°; S7-C8-N9-N10 -89°,1.29
4,H17-N1-C2-C3 62°; N1-C2-C3-C4 178°; C5-C6-S7-C8 163°; C6-S7-C8-N9 61°; S7-C8-N9-N10 -104°,1.85
5,H17-N1-C2-C3 -59°; N1-C2-C3-C4 61°; C5-C6-S7-C8 -176°; C6-S7-C8-N9 -66°; S7-C8-N9-N10 -88°,2.19

**NC[C@H]1CC[C@@H](SCn2ncc(NN)n2)C1**

conformer,shape,relative energy (kcal/mol)
1,H17-N1-C2-C3 177°; N1-C2-C3-C4 173°; C5-C6-S7-C8 -169°; C6-S7-C8-N9 -65°; S7-C8-N9-N10 107°,0.00
2,H17-N1-C2-C3 67°; N1-C2-C3-C4 180°; C5-C6-S7-C8 -156°; C6-S7-C8-N9 -56°; S7-C8-N9-N10 104°,1.72
3,H17-N1-C2-C3 -176°; N1-C2-C3-C4 63°; C5-C6-S7-C8 177°; C6-S7-C8-N9 70°; S7-C8-N9-N10 87°,3.04
4,H17-N1-C2-C3 -177°; N1-C2-C3-C4 178°; C5-C6-S7-C8 177°; C6-S7-C8-N9 65°; S7-C8-N9-N10 -95°,3.07
5,H17-N1-C2-C3 -61°; N1-C2-C3-C4 -58°; C5-C6-S7-C8 176°; C6-S7-C8-N9 66°; S7-C8-N9-N10 -91°,3.43

**NC[C@H]1CC[C@H]1CO[C@H]1CCCNC1**

conformer,shape,relative energy (kcal/mol)
1,H15-N1-C2-C3 47°; N1-C2-C3-C4 -179°; C5-C6-C7-O8 170°; C6-C7-O8-C9 66°; C7-O8-C9-C10 138°; O8 on C9 axial; hydrogen bond N1-H···O8 2.13 Å,0.00
2,H15-N1-C2-C3 -62°; N1-C2-C3-C4 69°; C5-C6-C7-O8 43°; C6-C7-O8-C9 165°; C7-O8-C9-C10 69°; O8 on C9 equatorial,0.02
3,H15-N1-C2-C3 -58°; N1-C2-C3-C4 66°; C5-C6-C7-O8 -73°; C6-C7-O8-C9 -179°; C7-O8-C9-C10 162°; O8 on C9 equatorial,0.27
4,H15-N1-C2-C3 71°; N1-C2-C3-C4 -178°; C5-C6-C7-O8 -63°; C6-C7-O8-C9 175°; C7-O8-C9-C10 77°; O8 on C9 equatorial,0.79

**NC[C@H]1CC[C@@H]1CO[C@H]1CCCNC1**

conformer,shape,relative energy (kcal/mol)
1,H15-N1-C2-C3 174°; N1-C2-C3-C4 -176°; C5-C6-C7-O8 -177°; C6-C7-O8-C9 166°; C7-O8-C9-C10 159°; O8 on C9 axial; hydrogen bond N1-H···O8 2.16 Å,0.00
2,H15-N1-C2-C3 60°; N1-C2-C3-C4 -54°; C5-C6-C7-O8 72°; C6-C7-O8-C9 -179°; C7-O8-C9-C10 77°; O8 on C9 axial,4.48
3,H15-N1-C2-C3 -65°; N1-C2-C3-C4 -170°; C5-C6-C7-O8 -52°; C6-C7-O8-C9 172°; C7-O8-C9-C10 166°; O8 on C9 axial,5.30
4,H15-N1-C2-C3 -73°; N1-C2-C3-C4 -57°; C5-C6-C7-O8 -169°; C6-C7-O8-C9 -101°; C7-O8-C9-C10 -15°; O8 on C9 axial; hydrogen bond N1-H···N13 2.30 Å,8.78
5,H15-N1-C2-C3 -175°; N1-C2-C3-C4 -173°; C5-C6-C7-O8 67°; C6-C7-O8-C9 177°; C7-O8-C9-C10 158°,9.24